**Proton affinities of C=CS(=O)(=O)CCC(C)C, computed (gas phase, 298.15 K, ±0.02 eV)**

| ion formed | atom | proton affinity (eV) |
| --- | --- | --- |
| C=CS(=O)(=[OH+])CCC(C)C | O | 8.597 |